## Computed molecules in contact (isolated molecules, best geometry found, against the relaxed molecules far apart, from a machine-learned potential, ±0.1 kcal/mol)

pair                                               energy gained on contact (kcal/mol)
C#CCO with chloromethane (CCl)                     4.5
bromomethane (CBr) with phenol (Oc1ccccc1)         5.1
ammonium ([NH4+]) with benzonitrile (N#Cc1ccccc1)  29.5
CCC#[N+][O-] with ammonia (N)                      4.4
C=C(C)C1C=C1 with ethane (CC)                      2.4
SC1CCC1 with toluene (Cc1ccccc1)                   5.0
C#CC/C=C/C with formaldehyde (C=O)                 3.6
O/C=C/O with dimethyl sulfide (CSC)                6.3